# Geometry and vibrations (calculated, isolated molecules, Å, at the energy minimum)

## CON1CCN(OC)CC1, C6H14N2O2

24
CON1CCN(OC)CC1
H -0.691 1.343 1.236
H -0.272 1.574 -4.342
H 0.705 -2.506 2.893
H -2.021 1.028 -0.831
H 0.269 -1.568 4.344
H 2.021 -1.029 0.830
O -0.301 0.487 -2.656
C -1.005 0.337 0.933
H -0.986 -2.030 3.167
N -0.027 0.639 -1.256
H 1.608 0.698 0.858
C -1.262 0.296 -0.562
H -0.701 2.508 -2.887
N 0.027 -0.641 1.256
C -0.054 1.728 -3.288
C 1.261 -0.298 0.560
C 0.054 -1.726 3.290
H 1.910 -0.074 -1.477
O 0.300 -0.486 2.655
H -1.910 0.073 1.476
H 0.691 -1.344 -1.238
H 0.987 2.029 -3.167
C 1.004 -0.339 -0.934
H -1.609 -0.700 -0.860

Frequencies (harmonic, cm-1): 11, 16, 79, 181, 198, 211, 263, 323, 325, 349, 398, 441, 492, 514, 520, 603, 809, 837, 865, 957, 959, 978, 1057, 1092, 1095, 1098, 1101, 1151, 1167, 1184, 1185, 1206, 1219, 1228, 1254, 1305, 1309, 1312, 1352, 1375, 1392, 1409, 1465, 1465, 1488, 1488, 1494, 1499, 1509, 1515, 1518, 1519, 3000, 3002, 3007, 3010, 3021, 3022, 3090, 3092, 3103, 3104, 3105, 3107, 3135, 3136
Zero-point energy: 132.5 kcal/mol
Entropy at 298.15 K (vibrations below 60 cm^-1 counted as 60): 417.8 J/(mol K)
Rotational constants (GHz): 4.018, 0.659, 0.609

## CON1CCN(S)CC1, C5H12N2OS

21
CON1CCN(S)CC1
C 0.174 0.057 -1.282
H 1.626 0.897 0.749
C 0.217 -1.432 -0.993
H -1.920 2.558 0.755
C 0.624 0.534 1.008
N 1.105 -1.688 0.137
C 0.672 -0.949 1.321
H -0.799 -1.793 -0.777
H 0.146 -3.743 0.750
H -1.467 3.741 -0.499
H 1.170 0.414 -1.567
H 0.597 -1.972 -1.858
S 1.394 -3.328 0.423
C -1.549 2.682 -0.263
H 0.261 1.087 1.873
H -2.241 2.202 -0.957
H 1.381 -1.141 2.123
H -0.520 0.259 -2.097
H -0.322 -1.289 1.647
N -0.304 0.751 -0.094
O -0.245 2.151 -0.397

Frequencies (harmonic, cm-1): 11, 80, 191, 200, 250, 271, 296, 344, 377, 399, 415, 504, 507, 570, 721, 821, 864, 945, 955, 982, 1007, 1065, 1091, 1093, 1099, 1160, 1160, 1184, 1215, 1223, 1240, 1303, 1308, 1325, 1354, 1382, 1394, 1413, 1465, 1488, 1489, 1496, 1501, 1513, 1517, 2543, 2964, 2965, 3004, 3006, 3022, 3092, 3100, 3102, 3113, 3115, 3136
Zero-point energy: 112.0 kcal/mol
Entropy at 298.15 K (vibrations below 60 cm^-1 counted as 60): 400.3 J/(mol K)
Rotational constants (GHz): 4.240, 0.679, 0.622

## CON1CCN([N+](=O)[O-])CC1, C5H11N3O3

22
CON1CCN([N+](=O)[O-])CC1
C 0.093 -0.453 -1.224
C 0.253 1.229 1.076
H 1.938 0.501 -1.759
C 1.401 0.220 -0.861
O 3.155 2.121 -0.623
H -2.959 -3.002 -0.152
C -2.007 -2.598 0.182
H -0.490 0.187 -1.896
H -1.587 1.153 -0.043
H 2.027 -0.457 -0.272
N -0.656 -0.738 -0.009
N 1.104 1.429 -0.095
H 0.009 2.198 1.496
H -1.620 0.295 1.511
H 0.301 -1.394 -1.730
H -2.003 -2.508 1.268
H -1.195 -3.257 -0.127
C -1.010 0.517 0.638
O 2.141 3.014 1.077
N 2.214 2.231 0.145
O -1.891 -1.327 -0.433
H 0.781 0.639 1.831

Frequencies (harmonic, cm-1): 13, 65, 89, 172, 198, 241, 267, 280, 302, 384, 405, 501, 509, 555, 586, 694, 795, 824, 844, 865, 968, 986, 997, 1064, 1094, 1097, 1113, 1156, 1174, 1185, 1222, 1223, 1272, 1292, 1319, 1321, 1355, 1357, 1389, 1405, 1428, 1466, 1489, 1496, 1500, 1510, 1516, 1520, 1615, 3004, 3006, 3025, 3028, 3029, 3096, 3113, 3115, 3141, 3162, 3162
Zero-point energy: 114.4 kcal/mol
Entropy at 298.15 K (vibrations below 60 cm^-1 counted as 60): 423.0 J/(mol K)
Rotational constants (GHz): 3.216, 0.579, 0.515

## CS(=O)(=O)N1CCN(F)CC1, C5H11FN2O2S

22
CS(=O)(=O)N1CCN(F)CC1
H 0.699 -0.696 1.884
C -1.633 1.875 1.383
H -1.279 0.133 -1.170
C 0.522 -0.758 -1.921
S 0.092 1.824 1.004
N 0.307 -1.992 -1.178
H -0.036 1.301 -1.680
H -1.806 2.794 1.938
C 0.226 -0.823 0.915
O 0.361 2.893 0.099
H 0.102 -0.884 -2.916
H 0.828 -2.868 0.624
N 0.330 0.433 0.175
H 1.588 -0.526 -1.997
H -2.201 1.887 0.456
H -1.891 1.015 1.995
H 2.005 -1.664 0.034
C -0.205 0.351 -1.182
H -0.822 -1.112 1.057
C 0.942 -1.907 0.128
O 0.797 1.694 2.237
F 1.075 -2.971 -1.885

Frequencies (harmonic, cm-1): 64, 72, 176, 176, 215, 253, 268, 306, 331, 354, 367, 466, 471, 502, 504, 526, 593, 718, 796, 825, 870, 962, 965, 971, 984, 990, 1047, 1096, 1109, 1161, 1163, 1204, 1220, 1246, 1300, 1310, 1351, 1356, 1356, 1386, 1395, 1411, 1418, 1463, 1470, 1495, 1501, 1507, 1522, 3000, 3001, 3028, 3030, 3060, 3126, 3127, 3145, 3146, 3167, 3167
Zero-point energy: 111.8 kcal/mol
Entropy at 298.15 K (vibrations below 60 cm^-1 counted as 60): 424.0 J/(mol K)
Rotational constants (GHz): 2.357, 0.557, 0.514

## CS(=O)(=O)N1CCN(N)CC1, C5H13N3O2S

24
CS(=O)(=O)N1CCN(N)CC1
N -3.237 -0.268 1.043
H -2.357 -0.337 -1.429
H -1.276 0.339 2.498
H 1.145 0.004 1.894
H 0.048 -0.687 -2.048
H 0.386 1.365 1.029
N -1.954 0.115 0.558
H -1.599 -1.669 -0.524
H -3.377 -1.269 0.902
H -0.944 -1.264 1.808
C -0.976 -0.185 1.593
H -0.287 0.940 -1.404
C -0.243 -0.129 -1.163
O 2.394 -1.180 -1.748
C 0.398 0.275 1.153
C -1.607 -0.578 -0.675
H -3.929 0.215 0.485
O 3.052 -0.800 0.622
C 2.755 1.242 -0.928
H 2.623 1.861 -0.045
S 2.312 -0.426 -0.539
H 2.138 1.592 -1.752
H 3.800 1.228 -1.224
N 0.735 -0.385 -0.108

Frequencies (harmonic, cm-1): 66, 73, 174, 177, 212, 250, 259, 291, 316, 337, 364, 378, 440, 473, 508, 510, 526, 604, 717, 795, 806, 871, 938, 969, 973, 985, 992, 1045, 1092, 1100, 1149, 1164, 1184, 1202, 1229, 1248, 1286, 1308, 1353, 1357, 1357, 1365, 1394, 1408, 1408, 1428, 1463, 1470, 1490, 1495, 1503, 1511, 1666, 2945, 2959, 2993, 2994, 3061, 3086, 3120, 3139, 3140, 3167, 3168, 3386, 3556
Zero-point energy: 127.8 kcal/mol
Entropy at 298.15 K (vibrations below 60 cm^-1 counted as 60): 429.5 J/(mol K)
Rotational constants (GHz): 2.349, 0.572, 0.527

## CS(=O)(=O)N1CCN(S(C)(=O)=O)CC1, C6H14N2O4S2

28
CS(=O)(=O)N1CCN(S(C)(=O)=O)CC1
C -0.982 -1.040 -0.123
N -0.385 1.296 -0.325
C 0.977 -0.162 1.046
S -0.746 2.803 -0.856
H 0.267 -2.249 3.099
H 1.333 1.922 0.664
H 1.160 2.881 -2.243
S 0.747 -2.801 0.856
H -0.390 -0.076 -1.939
N 0.385 -1.292 0.331
H 1.994 -0.426 1.321
H -1.646 -0.836 0.725
C -0.973 0.166 -1.043
H 0.134 -3.993 2.759
H -1.166 -2.894 2.232
O -2.147 2.820 -1.122
O -0.150 3.716 0.063
O 2.146 -2.816 1.129
C -0.097 -2.994 2.397
C 0.090 2.986 -2.402
H -1.988 0.429 -1.327
H 0.402 0.078 1.947
O 0.158 -3.710 -0.071
H -0.138 3.983 -2.768
C 0.982 1.045 0.127
H 1.646 0.843 -0.722
H -1.332 -1.918 -0.659
H -0.281 2.238 -3.098

Frequencies (harmonic, cm-1): 40, 51, 89, 101, 128, 193, 201, 206, 210, 245, 277, 305, 336, 337, 338, 417, 433, 451, 485, 489, 518, 524, 529, 570, 708, 714, 793, 796, 878, 954, 968, 974, 978, 982, 982, 993, 1079, 1089, 1120, 1156, 1188, 1201, 1203, 1233, 1242, 1307, 1344, 1356, 1357, 1365, 1365, 1396, 1410, 1411, 1412, 1425, 1462, 1463, 1470, 1470, 1492, 1496, 1501, 1509, 2993, 2994, 3005, 3006, 3060, 3060, 3140, 3140, 3140, 3140, 3167, 3167, 3167, 3167
Zero-point energy: 141.6 kcal/mol
Entropy at 298.15 K (vibrations below 60 cm^-1 counted as 60): 494.2 J/(mol K)
Rotational constants (GHz): 1.565, 0.263, 0.253